## Calculated vibrations of O=C/C=C/C(=O)OCc1ccc(C(F)(F)F)cc1, C12H9F3O3 (gas phase, harmonic)

Harmonic vibrations (cm^-1): 3, 17, 28, 55, 64, 94, 106, 145, 166, 182, 234, 260, 272, 332, 336, 351, 387, 407, 422, 468, 530, 585, 596, 602, 645, 646, 704, 726, 750, 780, 834, 857, 873, 878, 920, 980, 995, 1003, 1010, 1020, 1035, 1040, 1091, 1132, 1134, 1179, 1192, 1206, 1210, 1246, 1270, 1292, 1331, 1339, 1357, 1359, 1407, 1420, 1452, 1498, 1561, 1632, 1671, 1689, 1754, 1784, 2940, 3092, 3154, 3183, 3189, 3202, 3202, 3210, 3217
Zero-point energy: 120.0 kcal/mol
Entropy at 298.15 K (vibrations below 60 cm^-1 counted as 60): 550.4 J/(mol K)
Rotational constants (GHz): 0.825, 0.147, 0.137